# Calculated isomers (gas phase, 298.15 K)

## C6H11FO (±0.016 eV)

| isomer | relative enthalpy (eV) |
| --- | --- |
| C[C@H]1CCC[C@H](F)O1 | 0.000 |
| CCC[C@H](F)C(C)=O | 0.215 |
| C=C(C)C[C@H](F)OC | 0.955 |
| C=C[C@H](CO)CCF | 1.099 |
| OCC[C@H](F)C1CC1 | 1.223 |
| C=C(C)COCCF | 1.389 |
| CCC[C@H](F)[C@H]1CO1 | 1.444 |
| FCCOCC1CC1 | 1.800 |

## C5H9NO3 (±0.008 eV)

| isomer | relative enthalpy (eV) |
| --- | --- |
| CO[C@H]1C[C@@H](N)OC1=O | 0.000 |
| CO[C@H]1C[C@H](N)OC1=O | 0.016 |

## C4H6N2O2S (±0.008 eV)

| isomer | relative enthalpy (eV) |
| --- | --- |
| CS(=O)(=O)/C=N/CC#N | 0.000 |
| CS(=O)(=O)/C=N\CC#N | 0.108 |

## C6H13ClN2O (±0.02 eV)

| isomer | relative enthalpy (eV) |
| --- | --- |
| CN(C)CC[C@H](Cl)C(N)=O | 0.000 |
| CN(C)CNC(=O)CCCl | 0.147 |
| CNC(=O)[C@H](Cl)CN(C)C | 0.336 |
| CN(C)CC(=O)N(C)CCl | 0.518 |
| CN(C)CN(C)C(=O)CCl | 0.622 |
| CO/C(CCCl)=N/CCN | 0.813 |
| CO/C(CN(C)C)=N/CCl | 1.354 |
| CO/C(CCl)=N/CN(C)C | 1.388 |